# Computed effects of one substituent (gas phase, 298.15 K, ±3 kJ/mol)

## Bond dissociation enthalpy

substituent	molecule	product	bond dissociation enthalpy (kJ/mol)
vinyl	C=Cc1nc(-c2ccccc2)cs1	C=Cc1nc(-c2ccccc2)[c]s1 + [H]	492
tert-butyl	CC(C)(C)c1nc(-c2ccccc2)cs1	CC(C)(C)c1nc(-c2ccccc2)[c]s1 + [H]	492
trifluoromethyl	FC(F)(F)c1nc(-c2ccccc2)cs1	FC(F)(F)c1nc(-c2ccccc2)[c]s1 + [H]	492
methyl	Cc1nc(-c2ccccc2)cs1	Cc1nc(-c2ccccc2)[c]s1 + [H]	492
dimethylamino	CN(C)c1nc(-c2ccccc2)cs1	CN(C)c1nc(-c2ccccc2)[c]s1 + [H]	493
methylsulfonyl	CS(=O)(=O)c1nc(-c2ccccc2)cs1	CS(=O)(=O)c1nc(-c2ccccc2)[c]s1 + [H]	494
hydroxymethyl	OCc1nc(-c2ccccc2)cs1	OCc1nc(-c2ccccc2)[c]s1 + [H]	494
cyano	N#Cc1nc(-c2ccccc2)cs1	N#Cc1nc(-c2ccccc2)[c]s1 + [H]	494

## Deprotonation enthalpy

substituent	molecule	product	deprotonation enthalpy (kJ/mol)
bromo	O=S(=O)(NCc1ccccc1)c1cccc(Br)c1	O=S(=O)([N-]Cc1ccccc1)c1cccc(Br)c1	1409
chloro	O=S(=O)(NCc1ccccc1)c1cccc(Cl)c1	O=S(=O)([N-]Cc1ccccc1)c1cccc(Cl)c1	1410
fluoro	O=S(=O)(NCc1ccccc1)c1cccc(F)c1	O=S(=O)([N-]Cc1ccccc1)c1cccc(F)c1	1411
mercapto	O=S(=O)(NCc1ccccc1)c1cccc(S)c1	O=S(=O)([N-]Cc1ccccc1)c1cccc(S)c1	1413
hydroxy	O=S(=O)(NCc1ccccc1)c1cccc(O)c1	O=S(=O)([N-]Cc1ccccc1)c1cccc(O)c1	1419
H	O=S(=O)(NCc1ccccc1)c1ccccc1	O=S(=O)([N-]Cc1ccccc1)c1ccccc1	1424
methyl	Cc1cccc(S(=O)(=O)NCc2ccccc2)c1	Cc1cccc(S(=O)(=O)[N-]Cc2ccccc2)c1	1426
amino	Nc1cccc(S(=O)(=O)NCc2ccccc2)c1	Nc1cccc(S(=O)(=O)[N-]Cc2ccccc2)c1	1427